Conformers (calculated, isolated molecules, atoms numbered as in the SMILES, hydrogens last, ±0.004 eV)

C=C(C)C[C@@H](O)[C@@H](O)C(C)=O

conformer: shape | energy above the lowest (eV)
1: C1-C2-C4-C5 -100°; C2-C4-C5-O6 59°; C4-C5-O6-H20 -37°; C4-C5-C7-O8 55°; C5-C7-O8-H22 120°; hydrogen bond O8-H···O11 1.93 Å | 0.000
2: C1-C2-C4-C5 14°; C2-C4-C5-O6 63°; C4-C5-O6-H20 -43°; C4-C5-C7-O8 54°; C5-C7-O8-H22 119°; hydrogen bond O8-H···O11 1.93 Å | 0.057
3: C1-C2-C4-C5 111°; C2-C4-C5-O6 158°; C4-C5-O6-H20 74°; C4-C5-C7-O8 -66°; C5-C7-O8-H22 125°; hydrogen bond O6-H···O8 2.23 Å; hydrogen bond O8-H···O11 1.97 Å | 0.059
4: C1-C2-C4-C5 112°; C2-C4-C5-O6 77°; C4-C5-O6-H20 73°; C4-C5-C7-O8 -66°; C5-C7-O8-H22 123°; hydrogen bond O8-H···O11 1.99 Å | 0.066
5: C1-C2-C4-C5 116°; C2-C4-C5-O6 81°; C4-C5-O6-H20 -178°; C4-C5-C7-O8 169°; C5-C7-O8-H22 131°; hydrogen bond O8-H···O11 1.92 Å | 0.104

C=C(C)C[C@@H](O)[C@H](O)C(C)=O

1: C1-C2-C4-C5 110°; C2-C4-C5-O6 172°; C4-C5-O6-H20 71°; C4-C5-C7-O8 -62°; C5-C7-O8-H22 -131°; hydrogen bond O8-H···O11 1.96 Å | 0.000
2: C1-C2-C4-C5 -104°; C2-C4-C5-O6 57°; C4-C5-O6-H20 -31°; C4-C5-C7-O8 -47°; C5-C7-O8-H22 -121°; hydrogen bond O8-H···O11 1.97 Å | 0.044
3: C1-C2-C4-C5 -101°; C2-C4-C5-O6 58°; C4-C5-O6-H20 -39°; C4-C5-C7-O8 -67°; C5-C7-O8-H22 -39°; hydrogen bond O8-H···O6 2.14 Å | 0.073
4: C1-C2-C4-C5 13°; C2-C4-C5-O6 65°; C4-C5-O6-H20 -51°; C4-C5-C7-O8 70°; C5-C7-O8-H22 -123°; hydrogen bond O8-H···O11 1.95 Å | 0.087
5: C1-C2-C4-C5 -99°; C2-C4-C5-O6 62°; C4-C5-O6-H20 -43°; C4-C5-C7-O8 -169°; C5-C7-O8-H22 42°; hydrogen bond O8-H···O6 2.07 Å | 0.114

C=C(C)C[C@@H](O)[C@@H](O)[C@H]1CO1

1: C1-C2-C4-C5 122°; C2-C4-C5-O6 178°; C4-C5-O6-H20 173°; C4-C5-C7-O8 -177°; C5-C7-O8-H22 169°; hydrogen bond O6-H···O8 2.23 Å | 0.000
2: C1-C2-C4-C5 -101°; C2-C4-C5-O6 61°; C4-C5-O6-H20 -41°; C4-C5-C7-O8 61°; C5-C7-O8-H22 174° | 0.009
3: C1-C2-C4-C5 13°; C2-C4-C5-O6 64°; C4-C5-O6-H20 -45°; C4-C5-C7-O8 58°; C5-C7-O8-H22 85°; hydrogen bond O8-H···O11 2.11 Å | 0.013
4: C1-C2-C4-C5 -17°; C2-C4-C5-O6 173°; C4-C5-O6-H20 69°; C4-C5-C7-O8 -171°; C5-C7-O8-H22 29°; hydrogen bond O6-H···O11 2.07 Å; hydrogen bond O8-H···O6 2.06 Å | 0.032

C=C(C)C[C@@H](O)[C@H](O)[C@H]1CO1

1: C1-C2-C4-C5 -100°; C2-C4-C5-O6 61°; C4-C5-O6-H20 -43°; C4-C5-C7-O8 -175°; C5-C7-O8-H22 43°; hydrogen bond O8-H···O6 2.14 Å | 0.000
2: C1-C2-C4-C5 -127°; C2-C4-C5-O6 54°; C4-C5-O6-H20 169°; C4-C5-C7-O8 -177°; C5-C7-O8-H22 -168°; hydrogen bond O6-H···O8 2.21 Å; hydrogen bond O8-H···O11 2.20 Å | 0.042
3: C1-C2-C4-C5 16°; C2-C4-C5-O6 64°; C4-C5-O6-H20 -52°; C4-C5-C7-O8 -175°; C5-C7-O8-H22 42°; hydrogen bond O8-H···O6 2.13 Å | 0.045
4: C1-C2-C4-C5 102°; C2-C4-C5-O6 65°; C4-C5-O6-H20 75°; C4-C5-C7-O8 -70°; C5-C7-O8-H22 -162°; hydrogen bond O6-H···O8 2.22 Å; hydrogen bond O8-H···O11 2.17 Å | 0.048
5: C1-C2-C4-C5 -13°; C2-C4-C5-O6 167°; C4-C5-O6-H20 75°; C4-C5-C7-O8 -69°; C5-C7-O8-H22 -161°; hydrogen bond O6-H···O8 2.20 Å; hydrogen bond O8-H···O11 2.17 Å | 0.054

C=C(C)C[C@@H](O)[C@H](O)CC#N

1: C1-C2-C4-C5 17°; C2-C4-C5-O6 61°; C4-C5-O6-H20 -46°; C4-C5-C7-O8 -65°; C5-C7-O8-H22 -43°; hydrogen bond O8-H···O6 2.18 Å | 0.000
2: C1-C2-C4-C5 -100°; C2-C4-C5-O6 58°; C4-C5-O6-H20 -37°; C4-C5-C7-O8 -63°; C5-C7-O8-H22 -48°; hydrogen bond O8-H···O6 2.25 Å | 0.019
3: C1-C2-C4-C5 -101°; C2-C4-C5-O6 -67°; C4-C5-O6-H20 92°; C4-C5-C7-O8 -79°; C5-C7-O8-H22 71°; hydrogen bond O6-H···O8 2.13 Å | 0.055
4: C1-C2-C4-C5 15°; C2-C4-C5-O6 62°; C4-C5-O6-H20 -43°; C4-C5-C7-O8 -63°; C5-C7-O8-H22 -48°; hydrogen bond O8-H···O6 2.26 Å | 0.068
5: C1-C2-C4-C5 -118°; C2-C4-C5-O6 -70°; C4-C5-O6-H20 -75°; C4-C5-C7-O8 179°; C5-C7-O8-H22 44°; hydrogen bond O8-H···O6 2.18 Å | 0.085

C=C(C)C[C@@H](O)[C@H](O)CC(=O)O

1: C1-C2-C4-C5 113°; C2-C4-C5-O6 174°; C4-C5-O6-H21 73°; C4-C5-C7-O8 -66°; C5-C7-O8-H23 -178°; hydrogen bond O8-H···O11 2.02 Å | 0.000
2: C1-C2-C4-C5 -101°; C2-C4-C5-O6 58°; C4-C5-O6-H21 -37°; C4-C5-C7-O8 -65°; C5-C7-O8-H23 -44°; hydrogen bond O8-H···O6 2.17 Å | 0.025
3: C1-C2-C4-C5 104°; C2-C4-C5-O6 66°; C4-C5-O6-H21 73°; C4-C5-C7-O8 -66°; C5-C7-O8-H23 -177°; hydrogen bond O6-H···O8 2.24 Å; hydrogen bond O8-H···O11 2.01 Å | 0.038
4: C1-C2-C4-C5 -3°; C2-C4-C5-O6 66°; C4-C5-O6-H21 70°; C4-C5-C7-O8 -66°; C5-C7-O8-H23 -176°; hydrogen bond O8-H···O11 2.01 Å | 0.053
5: C1-C2-C4-C5 112°; C2-C4-C5-O6 171°; C4-C5-O6-H21 -174°; C4-C5-C7-O8 -81°; C5-C7-O8-H23 -23°; hydrogen bond O6-H···O11 1.84 Å; hydrogen bond O8-H···O6 2.02 Å | 0.057